## Calculated bond lengths and angles (gas phase, atoms numbered as in the SMILES, hydrogens last)

### CN(C)[C@@H](O)/C=C\c1ccncc1

bond: length (Å)
C1-N2: 1.456
N2-C3: 1.456
N2-C4: 1.434
C4-O5: 1.436
C4-C6: 1.504
C6=C7: 1.339
C7-C8: 1.469
C8:C9: 1.396
C9:C10: 1.387
C10:N11: 1.337
N11:C12: 1.335
C12:C13: 1.390
C13:C8: 1.396

angle: value (degrees)
C1-N2-C3: 111.1
C1-N2-C4: 111.6
C3-N2-C4: 113.9
N2-C4-O5: 109.6
N2-C4-C6: 113.0
O5-C4-C6: 108.9
C4-C6-C7: 126.4
C6-C7-C8: 127.1
C7-C8-C9: 119.6
C7-C8-C13: 123.3
C9-C8-C13: 117.0
C8-C9-C10: 119.5
C9-C10-N11: 123.8
C10-N11-C12: 116.5

### O/N=C/[C@@H]1CNC[C@H]1COc1ccnc2nncnc12

bond: length (Å)
O1-N2: 1.402
N2=C3: 1.273
C3-C4: 1.493
C4-C5: 1.533
C5-N6: 1.457
N6-C7: 1.462
C7-C8: 1.539
C8-C9: 1.518
C9-O10: 1.431
O10-C11: 1.338
C11:C12: 1.371
C12:C13: 1.416
C13:N14: 1.311
N14:C15: 1.359
C15:N16: 1.362
N16:N17: 1.299
N17:C18: 1.361
C18:N19: 1.310
N19:C20: 1.348
C8-C4: 1.545
C20:C11: 1.429
C20:C15: 1.406

angle: value (degrees)
O1-N2-C3: 110.6
N2-C3-C4: 121.3
C3-C4-C5: 114.0
C3-C4-C8: 116.2
C5-C4-C8: 103.6
C4-C5-N6: 101.1
C5-N6-C7: 104.4
N6-C7-C8: 103.5
C7-C8-C9: 111.3
C7-C8-C4: 104.4
C9-C8-C4: 110.8
C8-C9-O10: 111.0
C9-O10-C11: 117.7
O10-C11-C12: 126.7

### O/N=C\[C@@H]1CNC[C@H]1COc1ccnc2nncnc12

bond: length (Å)
O1-N2: 1.409
N2=C3: 1.276
C3-C4: 1.495
C4-C5: 1.545
C5-N6: 1.458
N6-C7: 1.460
C7-C8: 1.546
C8-C9: 1.513
C9-O10: 1.432
O10-C11: 1.331
C11:C12: 1.371
C12:C13: 1.419
C13:N14: 1.310
N14:C15: 1.359
C15:N16: 1.362
N16:N17: 1.300
N17:C18: 1.361
C18:N19: 1.312
N19:C20: 1.349
C8-C4: 1.557
C20:C11: 1.430
C20:C15: 1.405

angle: value (degrees)
O1-N2-C3: 110.7
N2-C3-C4: 126.8
C3-C4-C5: 112.8
C3-C4-C8: 113.5
C5-C4-C8: 104.1
C4-C5-N6: 107.3
C5-N6-C7: 103.5
N6-C7-C8: 107.2
C7-C8-C9: 112.2
C7-C8-C4: 103.4
C9-C8-C4: 111.8
C8-C9-O10: 106.6
C9-O10-C11: 118.3
O10-C11-C12: 127.0

### NC(=O)[C@@H]1CCC=C[C@H]1Cl

bond: length (Å)
N1-C2: 1.360
C2=O3: 1.216
C2-C4: 1.518
C4-C5: 1.530
C5-C6: 1.523
C6-C7: 1.500
C7=C8: 1.334
C8-C9: 1.495
C9-Cl10: 1.806
C9-C4: 1.521

angle: value (degrees)
N1-C2-O3: 122.8
N1-C2-C4: 115.8
O3-C2-C4: 121.3
C2-C4-C5: 109.9
C2-C4-C9: 109.6
C5-C4-C9: 108.9
C4-C5-C6: 110.5
C5-C6-C7: 111.7
C6-C7-C8: 123.4
C7-C8-C9: 122.7
C8-C9-Cl10: 109.1
C8-C9-C4: 112.5
Cl10-C9-C4: 109.1